Distorted molecules: calculated positions (Å), displacements from the relaxed shape (Å), forces (kcal/mol/Å, ±0.2) and work on the way back, half of force times distance (kcal/mol); atoms in the order of the SMILES, hydrogens last

## Cc1ccc(CC(=S)OCC(F)(F)F)cc1

{"atoms": ["C", "C", "C", "C", "C", "C", "C", "S", "O", "C", "C", "F", "F", "F", "C", "C", "H", "H", "H", "H", "H", "H", "H", "H", "H", "H", "H"],
 "positions": [[0.403, 3.884, 1.783], [-0.1, 2.665, 1.027], [-0.422, 1.521, 1.666], [-0.915, 0.394, 0.948], [-1.127, 0.489, -0.411], [-1.622, -0.718, -1.199], [-0.465, -1.506, -1.729], [0.195, -1.394, -3.164], [0.017, -2.282, -0.704], [1.186, -2.992, -0.97], [1.49, -3.724, 0.348], [1.703, -2.931, 1.321], [2.604, -4.452, 0.148], [0.542, -4.572, 0.7], [-0.838, 1.666, -1.053], [-0.329, 2.799, -0.337], [1.165, 4.375, 1.264], [-0.399, 4.586, 1.99], [0.799, 3.595, 2.771], [-0.248, 1.411, 2.719], [-1.139, -0.53, 1.48], [-2.21, -0.389, -2.064], [-2.255, -1.339, -0.606], [1.002, -3.686, -1.745], [2.093, -2.325, -1.254], [-0.978, 1.771, -2.126], [-0.082, 3.698, -0.847]],
 "displacements": [[0.0, 0.013, -0.017], [0.017, -0.024, -0.004], [-0.005, 0.032, -0.004], [0.004, -0.009, -0.012], [0.008, -0.008, 0.0], [0.009, -0.028, 0.004], [-0.006, -0.013, -0.031], [0.012, 0.005, 0.024], [0.009, -0.021, 0.002], [0.004, 0.018, -0.013], [-0.013, 0.014, 0.022], [-0.023, -0.034, -0.013], [-0.004, 0.016, 0.001], [0.02, -0.01, 0.008], [-0.006, -0.027, 0.006], [0.002, 0.025, 0.008], [-0.021, -0.01, 0.018], [-0.005, -0.006, 0.002], [-0.009, 0.031, 0.009], [0.005, 0.012, -0.017], [-0.003, -0.007, 0.005], [0.002, -0.026, -0.003], [-0.008, -0.008, -0.034], [-0.02, 0.047, 0.01], [0.082, 0.033, -0.032], [0.001, -0.002, 0.002], [0.018, 0.002, 0.017]],
 "forces": [[-20.3, -30.5, 32.8], [6.9, 59.9, -8.5], [-13.5, -63.7, -1.0], [6.2, 17.6, 27.5], [-7.0, -24.0, -3.4], [-1.3, 20.9, -21.7], [-3.9, -10.1, 52.5], [12.4, 2.0, -33.3], [-13.7, 24.9, -16.6], [38.6, 18.9, 25.0], [10.2, -24.3, -62.0], [8.5, 40.3, 45.3], [5.6, -3.0, -0.2], [-16.8, -8.6, 1.0], [17.9, 56.0, -2.4], [-15.3, -58.9, -13.6], [26.1, 18.2, -20.3], [-3.6, 1.9, -3.9], [-1.8, 0.6, -8.9], [0.1, 1.2, 7.8], [1.9, 5.0, -3.0], [3.5, 1.1, 5.2], [-6.5, -11.3, 13.6], [2.3, -20.2, -19.2], [-37.0, -22.9, 12.5], [-1.2, -3.6, 3.0], [1.7, 12.6, -8.1]],
 "work": [[0.5], [0.6], [1.0], [0.2], [-0.1], [0.3], [0.7], [0.3], [0.3], [-0.1], [0.9], [1.1], [0.0], [0.1], [0.8], [0.8], [0.5], [0.0], [0.0], [0.1], [0.0], [0.0], [0.2], [0.6], [2.1], [0.0], [0.0]]}

Sum of the work: 11.3 kcal/mol. Energy above the relaxed shape: 11.3 kcal/mol

## C[C@@H](O)CC(=O)CCc1ccccc1

{"atoms": ["C", "C", "O", "C", "C", "O", "C", "C", "C", "C", "C", "C", "C", "C", "H", "H", "H", "H", "H", "H", "H", "H", "H", "H", "H", "H", "H", "H", "H", "H"],
 "positions": [[2.571, 2.321, -0.109], [1.529, 1.587, -1.066], [2.19, 1.643, -2.402], [1.462, 0.043, -0.742], [0.407, -0.68, -1.594], [0.321, -0.237, -2.626], [0.146, -2.198, -1.24], [-1.334, -2.234, -0.783], [-1.508, -1.131, 0.342], [-1.945, 0.191, 0.177], [-2.276, 1.241, 1.094], [-1.822, 0.805, 2.431], [-1.256, -0.5, 2.733], [-1.238, -1.594, 1.701], [2.466, 3.317, -0.283], [2.082, 2.26, 0.901], [3.572, 1.788, -0.058], [0.65, 1.972, -1.006], [1.636, 1.137, -2.974], [2.438, -0.368, -0.602], [0.899, 0.036, 0.356], [0.347, -2.869, -1.803], [0.744, -2.52, -0.205], [-1.641, -3.053, -0.388], [-1.868, -1.859, -1.539], [-2.128, 0.281, -0.944], [-2.434, 2.191, 0.947], [-1.987, 1.536, 3.18], [-1.155, -0.67, 3.77], [-1.03, -2.487, 2.024]],
 "displacements": [[0.141, 0.033, -0.058], [-0.059, 0.079, -0.032], [-0.003, 0.003, -0.093], [-0.014, -0.001, -0.106], [-0.192, 0.083, -0.035], [0.116, 0.09, -0.002], [-0.028, -0.058, -0.144], [-0.028, -0.129, -0.107], [0.034, -0.022, -0.086], [0.004, -0.001, 0.042], [-0.204, 0.098, -0.049], [-0.029, 0.004, -0.031], [0.14, -0.003, -0.033], [0.033, -0.151, -0.055], [-0.023, -0.013, 0.075], [0.083, 0.021, -0.047], [0.131, -0.094, -0.039], [0.073, 0.043, 0.055], [0.027, -0.047, -0.049], [-0.031, 0.051, 0.029], [-0.178, 0.091, -0.022], [0.044, -0.034, 0.122], [-0.048, -0.055, 0.054], [-0.037, 0.049, -0.034], [0.036, -0.018, 0.008], [0.032, -0.182, -0.052], [-0.046, 0.044, 0.047], [-0.098, -0.003, -0.066], [0.032, 0.103, -0.021], [-0.069, -0.035, 0.026]],
 "forces": [[-48.3, -98.6, 28.9], [206.9, -99.2, -20.1], [-9.9, 27.9, 39.0], [-91.4, 56.7, 111.2], [141.6, -112.3, 153.2], [-78.8, 66.0, -205.1], [-60.3, 180.7, 258.9], [90.9, 151.7, 27.8], [7.8, -50.3, 77.9], [-28.5, 14.9, -79.9], [99.2, -206.1, 71.2], [-4.9, -19.6, -53.6], [-53.5, 2.9, -77.0], [-31.3, 216.5, -18.6], [20.9, 66.2, -24.3], [14.8, -8.0, -10.9], [-28.7, 27.7, -9.8], [-128.0, 63.6, -2.0], [-13.2, -9.3, -12.6], [8.5, -16.5, -8.3], [40.6, -3.0, -46.6], [58.6, -174.6, -184.9], [-24.5, 29.5, -58.6], [-44.8, -125.5, 46.4], [-58.6, 14.9, -73.4], [-0.5, 18.9, 30.7], [-32.4, 107.7, -30.4], [5.7, 6.0, 24.0], [12.3, -13.2, 19.6], [29.7, -115.5, 27.5]],
 "work": [[5.9], [9.7], [1.8], [5.3], [20.9], [1.4], [23.0], [12.5], [2.7], [1.7], [22.0], [-0.9], [2.5], [16.4], [1.6], [-0.8], [3.0], [3.4], [-0.3], [0.7], [3.2], [7.0], [1.8], [3.0], [1.5], [2.5], [-2.4], [1.1], [0.7], [-1.4]]}

Sum of the work: 149.4 kcal/mol. Energy above the relaxed shape: 151.6 kcal/mol